Calculated positions (Å) and forces (eV/Å, ±0.009), distorted molecules. Atoms in the order of the SMILES, hydrogens last

CC#C[C@H]1C[C@@H]1c1ccc(Cl)cc1

Energy above the relaxed shape: 1.599 eV

atom x y z Fx Fy Fz
C1 4.671 -1.363 1.183 2.804 2.470 -2.236
C2 3.430 -1.115 0.508 1.923 -0.384 1.328
C3 2.368 -1.026 0.004 -5.241 1.274 -1.688
C4 0.961 -0.748 -0.539 4.439 0.754 -2.354
C5 -0.005 -1.875 -0.581 -0.642 1.584 -0.696
C6 -0.224 -0.636 0.250 -0.719 -1.703 3.016
C7 -1.317 0.331 -0.016 2.703 0.644 0.843
C8 -2.539 -0.037 -0.505 1.785 -0.357 0.757
C9 -3.491 0.902 -0.663 -2.506 -1.724 -1.646
C10 -3.263 2.175 -0.469 2.068 4.595 1.772
Cl11 -4.449 3.430 -0.806 0.296 -0.611 0.088
C12 -2.009 2.604 0.084 0.815 2.119 -0.810
C13 -0.957 1.684 0.267 -5.089 -0.580 -1.157
H14 4.909 -2.391 1.153 0.405 -1.077 0.092
H15 5.560 -0.757 0.565 -2.111 -1.656 1.603
H16 4.719 -0.980 2.181 -0.183 0.139 0.567
H17 0.998 -0.051 -1.406 0.004 -0.837 0.498
H18 0.304 -2.734 -0.099 0.341 -1.604 0.813
H19 -0.592 -1.967 -1.460 -0.318 -0.218 -0.546
H20 0.066 -0.883 1.304 -0.988 0.663 -0.629
H21 -2.697 -1.043 -0.765 -0.322 -1.071 -0.147
H22 -4.415 0.625 -1.099 -0.890 -0.308 -0.230
H23 -1.780 3.757 0.170 -0.719 -2.492 0.036
H24 -0.067 1.998 0.662 2.144 0.383 0.725

CN(/C=C/OC(F)(F)F)CCN

Energy above the relaxed shape: 1.238 eV

atom x y z Fx Fy Fz
C1 -1.324 0.989 0.918 0.942 3.147 4.709
N2 -0.806 -0.247 0.604 0.778 -1.567 -0.746
C3 -0.077 -0.321 -0.581 -1.840 -1.088 3.130
C4 0.022 0.641 -1.422 1.137 3.752 -3.584
O5 0.763 0.329 -2.665 0.058 0.594 3.626
C6 0.042 0.424 -3.739 -0.504 -1.442 -0.791
F7 -0.914 -0.528 -3.797 -0.644 0.505 0.251
F8 -0.493 1.609 -3.903 -0.851 0.752 -0.198
F9 0.821 0.161 -4.746 0.995 0.155 -1.451
C10 -0.440 -1.156 1.695 -0.014 -0.988 -2.290
C11 0.677 -0.731 2.534 3.042 1.468 -0.917
N12 1.955 -0.566 1.760 -2.404 4.616 2.441
H13 -0.493 1.800 1.168 -1.135 -1.257 -0.554
H14 -1.906 0.979 1.918 0.742 -0.346 -1.590
H15 -1.941 1.470 0.227 -0.995 0.180 -1.514
H16 0.251 -1.277 -0.797 0.875 -1.648 -0.550
H17 -0.282 1.729 -1.301 0.513 -1.809 -0.328
H18 -1.276 -1.276 2.309 -1.658 -0.379 0.794
H19 -0.204 -2.116 1.182 -0.215 0.401 0.545
H20 0.469 0.267 2.935 0.012 -0.312 0.336
H21 0.965 -1.411 3.310 -0.563 -0.392 0.653
H22 2.293 -1.353 1.405 1.509 -3.996 -1.930
H23 1.839 0.156 1.059 0.221 -0.347 -0.044